**Bond dissociation enthalpy by substituent (computed, gas phase, 298.15 K, from a machine-learned potential, ±0.5 kcal/mol)**

substituent: molecule; product; bond dissociation enthalpy (kcal/mol)
isopropyl: CC(=O)NCOC(=O)CC(C)C; [CH2]NC(C)=O + CC(C)CC([O])=O; 86.5
4-fluorophenyl: CC(=O)NCOC(=O)Cc1ccc(F)cc1; [CH2]NC(C)=O + [O]C(=O)Cc1ccc(F)cc1; 88.1
carboxy: CC(=O)NCOC(=O)CC(=O)O; [CH2]NC(C)=O + [O]C(=O)CC(=O)O; 89.2
chloro: CC(=O)NCOC(=O)CCl; [CH2]NC(C)=O + [O]C(=O)CCl; 87.4
acetoxy: CC(=O)NCOC(=O)COC(C)=O; [CH2]NC(C)=O + CC(=O)OCC([O])=O; 90.4
hydroxymethyl: CC(=O)NCOC(=O)CCO; [CH2]NC(C)=O + [O]C(=O)CCO; 88.2
trifluoromethyl: CC(=O)NCOC(=O)CC(F)(F)F; [CH2]NC(C)=O + [O]C(=O)CC(F)(F)F; 88.6
oxiranyl: CC(=O)NCOC(=O)CC1CO1; [CH2]NC(C)=O + [O]C(=O)CC1CO1; 87.4